# Heats of reaction, computed (gas phase, 298.15 K, ±0.6 kcal/mol)

reaction: type | heat of reaction (kcal/mol)
- CC(C)CC(C)S + C ⇌ CC + CC(C)CCS: exchange of groups with methane | 4.7
- CC(C)CC(C)S + C ⇌ CC + CCCC(C)S: exchange of groups with methane | 4.2
- CC(C)CC(C)S + ClCl ⇌ CC(C)CC(C)(S)Cl + Cl: chlorination of a saturated carbon | -28.4
- CC(C)CC(C)S + ClCl ⇌ CC(C)CC(S)CCl + Cl: chlorination of a saturated carbon | -28.7
- C=CS(=O)(=O)CCC + BrBr ⇌ CCCS(=O)(=O)C(Br)CBr: addition of bromine to the C=C bond | -24.7
- C=CS(=O)(=O)CCC + O ⇌ CCCS(=O)(=O)C(C)O: addition of water to the C=C bond | -15.6
- C=CS(=O)(=O)CCC + ClCl ⇌ C=CS(=O)(=O)CC(C)Cl + Cl: chlorination of a saturated carbon | -29.1
- C=CS(=O)(=O)CCC + C ⇌ C=CS(=O)(=O)CC + CC: exchange of groups with methane | 2.6
- C=CS(=O)(=O)CCC + Cl ⇌ CCCS(=O)(=O)C(C)Cl: addition of hydrogen chloride to the C=C bond | -16.5
- C=CS(=O)(=O)CCC + Br ⇌ CCCS(=O)(=O)C(C)Br: addition of hydrogen bromide to the C=C bond | -18.5
- C=CS(=O)(=O)CCC + C=CC=C ⇌ CCCS(=O)(=O)C1CC=CCC1: Diels-Alder reaction with 1,3-butadiene | -43.3
- C=CS(=O)(=O)CCC + [H][H] ⇌ CCCS(=O)(=O)CC: hydrogenation of the C=C bond | -33.6
- CN(C=O)CC(F)F + ClCl ⇌ CN(C=O)CC(F)(F)Cl + Cl: chlorination of a saturated carbon | -28.6
- CN(C=O)CC(F)F + ClCl ⇌ CN(C=O)C(Cl)C(F)F + Cl: chlorination of a saturated carbon | -26.3
- CN(C=O)CC(F)F + C ⇌ CCN(C)C=O + FCF: exchange of groups with methane | 8.2
- CN(C=O)CC(F)F + O ⇌ CNCC(F)F + O=CO: hydrolysis of the C(=O)-N bond | 8.2
- CN(C=O)CC(F)F + OO ⇌ CN(CC(F)F)C(=O)O + O: oxidation of the C(=O)-H group with hydrogen peroxide | -82.0
- CN(C=O)CC(F)F + C ⇌ CC(F)F + CN(C)C=O: exchange of groups with methane | 2.1
- CC(N)CN + C ⇌ CC + NCCN: exchange of groups with methane | 6.3
- CC(N)CN + ClCl ⇌ CC(N)(Cl)CN + Cl: chlorination of a saturated carbon | -37.5
- CC(N)CN + ClCl ⇌ NCC(N)CCl + Cl: chlorination of a saturated carbon | -28.8
- CC(N)CN + C ⇌ CC(C)N + CN: exchange of groups with methane | 5.6